# Enthalpies of homolysis (computed, gas phase, 298.15 K, some bonds left out, ±2 kJ/mol)

## CC(=O)NC(C)CCOC(C)=O

bond	radicals formed	enthalpy of homolysis (kJ/mol)
C-C	methyl radical ([CH3]) + CC(=O)OCCC(C)N[C]=O	375
C-N	acetyl radical (C[C]=O) + CC(=O)OCCC(C)[NH]	412
C-N	CC([NH])=O + C[CH]CCOC(C)=O	411
C-C	CC(=O)N[CH]CCOC(C)=O + methyl radical ([CH3])	360
C-C	C[CH]NC(C)=O + [CH2]COC(C)=O	362
C-C	[CH2]C(C)NC(C)=O + [CH2]OC(C)=O	385
C-O	[CH2]CC(C)NC(C)=O + CC([O])=O	381
C-C	CC(=O)NC(C)CCO[C]=O + methyl radical ([CH3])	403
C-H	[CH2]C(=O)NC(C)CCOC(C)=O + hydrogen atom ([H])	417
N-H	CC(=O)[N]C(C)CCOC(C)=O + hydrogen atom ([H])	454
C-H	C[C](CCOC(C)=O)NC(C)=O + hydrogen atom ([H])	400
C-H	[CH2]C(CCOC(C)=O)NC(C)=O + hydrogen atom ([H])	433
C-H	CC(=O)NC(C)[CH]COC(C)=O + hydrogen atom ([H])	428
C-H	CC(=O)NC(C)C[CH]OC(C)=O + hydrogen atom ([H])	418
C-H	[CH2]C(=O)OCCC(C)NC(C)=O + hydrogen atom ([H])	418

## CS(=O)C1CCN1

bond	radicals formed	enthalpy of homolysis (kJ/mol)
C-S	methyl radical ([CH3]) + O=[S]C1CCN1	232
C-S	C[S]=O + [CH]1CCN1	221
C-H	[CH2]S(=O)C1CCN1 + hydrogen atom ([H])	420
C-H	CS(=O)[C]1CCN1 + hydrogen atom ([H])	389
C-H	CS(=O)C1[CH]CN1 + hydrogen atom ([H])	419
C-H	CS(=O)C1C[CH]N1 + hydrogen atom ([H])	404
N-H	CS(=O)C1CC[N]1 + hydrogen atom ([H])	394

## Cn1cnc2c1CCO2

bond	radicals formed	enthalpy of homolysis (kJ/mol)
C-N	methyl radical ([CH3]) + C1=NC2=C(CCO2)[N]1	270
C-H	[CH2]n1cnc2c1CCO2 + hydrogen atom ([H])	392
C-H	Cn1[c]nc2c1CCO2 + hydrogen atom ([H])	490
C-H	Cn1cnc2c1[CH]CO2 + hydrogen atom ([H])	341
C-H	Cn1cnc2c1C[CH]O2 + hydrogen atom ([H])	395